Computed reaction energies (gas phase, 298.15 K, ±0.6 kcal/mol):

reaction: type, heat of reaction (kcal/mol)
- O=C(Cl)C[SiH3] + ClCl ⇌ O=C(Cl)C([SiH3])Cl + Cl: chlorination of a saturated carbon, -21.3
- O=C(Cl)C[SiH3] + O ⇌ O=C(O)C[SiH3] + Cl: hydrolysis of the acyl chloride, -8.4
- O=C(Cl)Cc1ccc(F)cc1 + C ⇌ CC(=O)Cl + Cc1ccc(F)cc1: exchange of groups with methane, 1.1
- O=C(Cl)Cc1ccc(F)cc1 + O[N+](=O)[O-] ⇌ O=C(Cl)Cc1ccc(F)c([N+](=O)[O-])c1 + O: nitration of the aromatic ring with nitric acid, -22.3